Isomers, computed (gas phase, 298.15 K):

C16H19N (±1.1 kJ/mol):

| isomer | relative enthalpy (kJ/mol) |
| --- | --- |
| N#Cc1ccc([C@@H]2CC[C@@H](C3CC3)CC2)cc1 | 0 |
| N#Cc1ccc([C@@H]2CC[C@H](C3CC3)CC2)cc1 | 6 |

C7H13BO (±1.7 kJ/mol):

| isomer | relative enthalpy (kJ/mol) |
| --- | --- |
| C=CCCBCC(C)=O | 0 |
| C=CCBCCC(C)=O | 6 |

C19H31NO2 (±1.3 kJ/mol):

| isomer | relative enthalpy (kJ/mol) |
| --- | --- |
| O=[N+]([O-])[C@H]1C[C@H]2CCCCCC[C@@H]2[C@H]1C[C@@]12CCC[C@@H]1CC2 | 0 |
| O=[N+]([O-])[C@H]1C[C@H]2CCCCCC[C@@H]2[C@@H]1C[C@]12CCC[C@H]1CC2 | 1 |
| O=[N+]([O-])[C@H]1C[C@H]2CCCCCC[C@@H]2[C@H]1C[C@]12CCC[C@H]1CC2 | 3 |
| O=[N+]([O-])[C@H]1C[C@H]2CCCCCC[C@H]2[C@H]1C[C@@]12CCC[C@H]1CC2 | 115 |

C9H17BClNO2 (±1 kJ/mol):

| isomer | relative enthalpy (kJ/mol) |
| --- | --- |
| C=C[C@]1(B(O)O)CCC[C@@H](Cl)C[C@H]1N | 0 |
| C=C[C@]1(B(O)O)CCC[C@H](Cl)C[C@@H]1N | 15 |
| C=C[C@]1(B(O)O)CCC[C@@H](Cl)C[C@@H]1N | 17 |
| C=C[C@]1(B(O)O)CCC[C@H](Cl)C[C@H]1N | 28 |

C4H3N3O4 (±2 kJ/mol):

| isomer | relative enthalpy (kJ/mol) |
| --- | --- |
| O=c1cc([N+](=O)[O-])[nH]c(=O)[nH]1 | 0 |
| O=C(O)c1cc([N+](=O)[O-])n[nH]1 | 96 |
| O=C(O)c1cc([N+](=O)[O-])[nH]n1 | 104 |
| O=[N+]([O-])c1ccc([N+](=O)[O-])[nH]1 | 375 |

C10H12N2O2 (±1 kJ/mol):

| isomer | relative enthalpy (kJ/mol) |
| --- | --- |
| Cc1ccc(/C=N/OC(=O)CN)cc1 | 0 |
| Cc1ccc(/C=N\OC(=O)CN)cc1 | 8 |

C6H13N3O (±1.9 kJ/mol):

| isomer | relative enthalpy (kJ/mol) |
| --- | --- |
| NCN1CCN(C=O)CC1 | 0 |
| CC(=O)N1CCN(N)CC1 | 52 |

C9H16FN (±0.9 kJ/mol):

| isomer | relative enthalpy (kJ/mol) |
| --- | --- |
| C=C[C@H](F)N/C=C/C(C)(C)C | 0 |
| C=C[C@H](F)N/C=C\C(C)(C)C | 8 |